Calculated conformers of CCCO[C@@]12CC[C@@H]1C[C@H](OC(F)(F)F)[C@H]2C(C)=O (isolated molecules, atoms numbered as in the SMILES, hydrogens last, from a machine-learned potential, ±0.004 eV)

{"conformer": "1", "shape": "C1-C2-C3-O4 62°; C2-C3-O4-C5 170°; C3-O4-C5-C6 -62°; C9-C10-O11-C12 147°; C10-O11-C12-F13 56°", "relative_energy_ev": 0.000}
{"conformer": "2", "shape": "C1-C2-C3-O4 -65°; C2-C3-O4-C5 163°; C3-O4-C5-C6 -63°; C9-C10-O11-C12 146°; C10-O11-C12-F13 177°", "relative_energy_ev": 0.004}
{"conformer": "3", "shape": "C1-C2-C3-O4 -66°; C2-C3-O4-C5 158°; C3-O4-C5-C6 -64°; C9-C10-O11-C12 147°; C10-O11-C12-F13 56°", "relative_energy_ev": 0.005}
{"conformer": "4", "shape": "C1-C2-C3-O4 177°; C2-C3-O4-C5 169°; C3-O4-C5-C6 -66°; C9-C10-O11-C12 88°; C10-O11-C12-F13 -177°", "relative_energy_ev": 0.059}